**Geometry and vibrations (calculated, gas phase, Å, at the energy minimum)**

CO[C@@H]1CC[C@H]2SCC[C@@H]2C1, C9H16OS

27
C9H16OS
C 2.1747 0.4946 -3.0513
O 1.2752 1.0987 -2.1501
C 0.8929 0.2535 -1.0795
C -0.0720 -0.8431 -1.5288
C -0.5932 -1.6688 -0.3494
C -1.2216 -0.7269 0.6590
S -1.8639 -1.5142 2.1665
C -1.4097 -0.0922 3.2326
C -0.8962 1.0093 2.3024
C -0.2088 0.2957 1.1515
C 0.2762 1.1451 -0.0113
H 1.7174 -0.3318 -3.6003
H 3.0616 0.1219 -2.5286
H 2.4757 1.2601 -3.7605
H 1.7947 -0.2197 -0.6622
H 0.4145 -1.5002 -2.2500
H -0.9085 -0.3605 -2.0414
H -1.3118 -2.4100 -0.6999
H 0.2242 -2.2122 0.1313
H -2.0452 -0.1932 0.1747
H -0.6329 -0.4147 3.9230
H -2.2792 0.2186 3.8058
H -1.7344 1.5927 1.9148
H -0.2296 1.6894 2.8337
H 0.6422 -0.2642 1.5598
H -0.5595 1.6948 -0.4536
H 1.0171 1.8777 0.3115

Vibrational wavenumbers, cm⁻¹: 61, 88, 105, 188, 196, 212, 261, 307, 314, 339, 409, 461, 482, 499, 546, 571, 697, 770, 820, 850, 871, 893, 954, 979, 984, 1005, 1015, 1058, 1078, 1110, 1118, 1131, 1152, 1165, 1178, 1184, 1211, 1224, 1246, 1258, 1288, 1295, 1298, 1319, 1334, 1346, 1368, 1390, 1396, 1399, 1411, 1480, 1487, 1492, 1497, 1502, 1505, 1507, 1519, 2954, 2994, 2998, 3018, 3032, 3035, 3038, 3041, 3060, 3070, 3088, 3088, 3093, 3095, 3128, 3138
Zero-point energy: 151.1 kcal/mol
Entropy at 298.15 K (vibrations below 60 cm^-1 counted as 60): 428.5 J/(mol K)
Rotational constants (GHz): 2.351, 0.530, 0.452

CO[C@@H]1CC[C@H]2SCC[C@H]2C1, C9H16OS

27
C9H16OS
C 0.6739 0.9800 3.4149
O 1.0864 0.0303 2.4597
C 0.3961 0.1374 1.2265
C -1.0113 -0.4390 1.2887
C -1.6787 -0.3216 -0.0784
C -0.8880 -1.0699 -1.1489
S -1.5150 -0.7184 -2.8273
C -0.1181 0.3778 -3.2673
C 0.6393 0.6414 -1.9720
C 0.5897 -0.6652 -1.1841
C 1.2235 -0.6202 0.2049
H 0.8224 1.9989 3.0435
H 1.2882 0.8303 4.2980
H -0.3756 0.8583 3.6930
H 0.3344 1.1995 0.9480
H -1.6106 0.0779 2.0388
H -0.9361 -1.4865 1.5936
H -1.7567 0.7311 -0.3592
H -2.6985 -0.7060 -0.0488
H -0.9791 -2.1443 -0.9821
H -0.5082 1.2847 -3.7221
H 0.5150 -0.1333 -3.9904
H 0.1549 1.4436 -1.4139
H 1.6667 0.9485 -2.1714
H 1.1217 -1.4143 -1.7777
H 1.3425 -1.6381 0.5843
H 2.2215 -0.1827 0.1496

Vibrational wavenumbers, cm⁻¹: 62, 88, 107, 175, 203, 223, 248, 308, 317, 330, 410, 477, 489, 533, 551, 634, 703, 762, 811, 817, 865, 897, 935, 955, 990, 998, 1026, 1046, 1062, 1088, 1096, 1136, 1141, 1158, 1184, 1185, 1217, 1231, 1237, 1242, 1285, 1304, 1310, 1328, 1336, 1343, 1365, 1382, 1389, 1403, 1420, 1481, 1485, 1488, 1498, 1502, 1505, 1509, 1518, 2963, 2999, 3024, 3031, 3039, 3041, 3051, 3059, 3062, 3065, 3085, 3088, 3092, 3098, 3127, 3138
Zero-point energy: 151.2 kcal/mol
Entropy at 298.15 K (vibrations below 60 cm^-1 counted as 60): 427.4 J/(mol K)
Rotational constants (GHz): 2.280, 0.546, 0.491

CO[C@@H]1CC[C@@H]2SCN[C@@H]3CCC[C@@]23C1, C12H21NOS

36
C12H21NOS
C -0.0927 1.4967 -3.8043
O -0.1681 0.4763 -2.8367
C 0.0729 0.9455 -1.5155
C 1.5741 1.1012 -1.2394
C 2.1386 -0.1704 -0.6235
C 1.5530 -0.3729 0.7735
S 1.9657 -2.0346 1.4192
C 0.5160 -2.8762 0.7158
N -0.7661 -2.4132 1.2354
C -0.7167 -1.0508 1.7505
C -2.0829 -0.4131 1.9821
C -1.8064 1.1088 1.9244
C -0.3211 1.2457 1.5312
C 0.0241 -0.0769 0.8240
C -0.5672 -0.0862 -0.5910
H 0.8908 1.9745 -3.8261
H -0.8487 2.2665 -3.6201
H -0.2788 1.0367 -4.7707
H -0.4237 1.9170 -1.4032
H 2.0869 1.3434 -2.1705
H 1.7435 1.9396 -0.5585
H 1.8931 -1.0236 -1.2599
H 3.2254 -0.1346 -0.5550
H 2.0566 0.3084 1.4634
H 0.6400 -3.9381 0.9148
H 0.5546 -2.7349 -0.3637
H -1.0611 -3.0276 1.9824
H -0.1624 -1.0191 2.6984
H -2.7694 -0.7259 1.1967
H -2.5132 -0.7216 2.9342
H -2.4480 1.5851 1.1844
H -2.0054 1.5979 2.8761
H -0.1282 2.1250 0.9173
H 0.2971 1.3330 2.4272
H -0.4290 -1.0624 -1.0533
H -1.6434 0.0807 -0.5598

Vibrational wavenumbers, cm⁻¹: 55, 93, 115, 134, 169, 182, 202, 219, 246, 266, 281, 319, 351, 358, 419, 426, 458, 480, 496, 546, 601, 605, 655, 724, 732, 770, 784, 796, 825, 869, 902, 919, 926, 936, 974, 982, 1009, 1024, 1037, 1039, 1069, 1072, 1113, 1122, 1145, 1151, 1156, 1172, 1181, 1188, 1208, 1224, 1240, 1248, 1262, 1263, 1271, 1295, 1309, 1320, 1329, 1334, 1338, 1351, 1362, 1372, 1382, 1386, 1407, 1409, 1479, 1481, 1483, 1488, 1492, 1498, 1502, 1504, 1512, 1517, 1525, 2963, 2985, 2996, 3032, 3037, 3042, 3047, 3052, 3056, 3058, 3066, 3075, 3090, 3093, 3097, 3101, 3116, 3120, 3122, 3136, 3530
Zero-point energy: 202.8 kcal/mol
Entropy at 298.15 K (vibrations below 60 cm^-1 counted as 60): 482.9 J/(mol K)
Rotational constants (GHz): 0.749, 0.461, 0.367

CO[C@@H]1CC[C@@H]2SCN[C@H]3CCC[C@]32C1, C12H21NOS

36
C12H21NOS
C -1.1210 4.0252 0.8883
O -1.0930 2.6599 1.2337
C -0.4621 1.8435 0.2608
C -1.2783 1.7176 -1.0187
C -0.6550 0.6917 -1.9626
C -0.4789 -0.6753 -1.3006
S -2.1457 -1.3759 -1.0478
C -1.7225 -2.7457 0.1189
N -0.3232 -3.0431 0.1974
C 0.4605 -1.9442 0.7336
C 1.9464 -2.2994 0.7654
C 2.6524 -0.9540 0.6882
C 1.8228 -0.2146 -0.3571
C 0.3521 -0.5638 -0.0172
C -0.2589 0.4870 0.9149
H -1.7853 4.2239 0.0444
H -1.4878 4.5654 1.7564
H -0.1184 4.3883 0.6392
H 0.5120 2.2915 0.0174
H -2.2900 1.4121 -0.7474
H -1.3451 2.6803 -1.5269
H 0.3301 1.0392 -2.2866
H -1.2647 0.5896 -2.8617
H 0.0453 -1.3341 -1.9969
H -2.2780 -3.6178 -0.2149
H -2.0698 -2.4634 1.1118
H 0.0342 -3.3359 -0.7035
H 0.1026 -1.7905 1.7561
H 2.1903 -2.8873 -0.1252
H 2.2071 -2.8982 1.6354
H 2.5944 -0.4405 1.6505
H 3.7041 -1.0329 0.4179
H 2.0139 0.8567 -0.3760
H 2.0712 -0.6060 -1.3484
H 0.3733 0.6107 1.7977
H -1.2349 0.1400 1.2634

Vibrational wavenumbers, cm⁻¹: 30, 63, 96, 120, 172, 186, 209, 229, 266, 276, 301, 314, 359, 367, 392, 407, 456, 482, 516, 548, 561, 592, 633, 680, 742, 767, 800, 822, 864, 880, 886, 920, 940, 947, 954, 978, 1002, 1023, 1030, 1056, 1078, 1094, 1101, 1131, 1143, 1154, 1162, 1180, 1182, 1189, 1210, 1218, 1232, 1241, 1261, 1272, 1291, 1305, 1309, 1317, 1326, 1349, 1350, 1352, 1357, 1370, 1383, 1392, 1402, 1414, 1478, 1480, 1487, 1492, 1492, 1496, 1499, 1501, 1504, 1513, 1520, 2962, 2996, 3015, 3020, 3024, 3026, 3032, 3035, 3044, 3047, 3061, 3061, 3078, 3079, 3099, 3103, 3106, 3113, 3127, 3136, 3520
Zero-point energy: 202.7 kcal/mol
Entropy at 298.15 K (vibrations below 60 cm^-1 counted as 60): 487.0 J/(mol K)
Rotational constants (GHz): 0.773, 0.452, 0.351